## Isomers, computed (isolated molecules, 298.15 K)

### C7H8OS2 (±0.2 kcal/mol)

| isomer | relative enthalpy (kcal/mol) |
| --- | --- |
| C[S@](=O)/C=C/c1cccs1 | 0.0 |
| C[S@](=O)/C=C\c1cccs1 | 4.4 |

### C16H18N2O2S (±0.3 kcal/mol)

| isomer | relative enthalpy (kcal/mol) |
| --- | --- |
| N#C[C@H]1CCC[C@@H]2OCSC[C@H](C(=O)c3ccccn3)[C@@H]12 | 0.0 |
| N#C[C@H]1CCC[C@H]2OCSC[C@@H](C(=O)c3ccccn3)[C@H]12 | 0.8 |
| N#C[C@H]1CCC[C@@H]2OCSC[C@H](C(=O)c3ccccn3)[C@H]12 | 2.2 |
| N#C[C@H]1CCC[C@H]2OCSC[C@@H](C(=O)c3ccccn3)[C@@H]12 | 5.7 |

### C15H14O2 (±0.7 kcal/mol)

| isomer | relative enthalpy (kcal/mol) |
| --- | --- |
| C[C@H](c1ccccc1)c1ccccc1C(=O)O | 0.0 |
| CC(=O)Oc1ccc(Cc2ccccc2)cc1 | 8.9 |
| OCc1cccc(/C=C\Oc2ccccc2)c1 | 39.7 |
| COc1ccc(/C=C/C=C/c2ccco2)cc1 | 56.8 |

### C9H13P (±0.2 kcal/mol)

| isomer | relative enthalpy (kcal/mol) |
| --- | --- |
| C=C(/C=C/C#CC)P(C)C | 0.0 |
| C=C(/C=C\C#CC)P(C)C | 2.0 |

### C13H20N4 (±0.7 kcal/mol)

| isomer | relative enthalpy (kcal/mol) |
| --- | --- |
| c1ccc(NC[C@H]2CCN[C@H]3NCN[C@@H]23)cc1 | 0.0 |
| CNc1ccnc(/N=C/[C@]2(C)CN[C@H](C)C2)c1 | 1.2 |
| C(=N/c1c[nH]nn1)/[C@H]1CC[C@@H]2CCCC[C@H]2C1 | 10.2 |
| Cc1ncccc1/N=N/[C@H]1C[C@H](C)CCCN1 | 21.5 |

### C7H12O2 (±0.19 kcal/mol)

| isomer | relative enthalpy (kcal/mol) |
| --- | --- |
| CC(C)CO/C=C/C=O | 0.0 |
| CC(C)CO/C=C\C=O | 3.5 |